## Reaction thermochemistry (computed, isolated molecules, 298.15 K, machine-learned potential, ±2 kJ/mol)

{"reaction": "N#CCC(=O)OCN + water, O ⇌ NCOC(=O)CC(N)=O", "type": "addition of water to the C≡N bond", "heat_of_reaction_kj_per_mol": -90}